Geometry of C[C@H](Oc1ccc2c(c1)CC[C@@H](Cl)N2)S(=O)(=O)C1CCCCC1, C17H24ClNO3S (computed, gas phase, Å, at the energy minimum)

Rotational constants (GHz): 0.659, 0.086, 0.085

47
C[C@H](Oc1ccc2c(c1)CC[C@@H](Cl)N2)S(=O)(=O)C1CCCCC1 C17H24ClNO3S
C 1.528 -0.025 2.425
H -2.041 -1.373 0.172
C 2.538 -0.943 3.126
H 0.597 1.920 2.670
H -2.803 -0.877 1.693
C 1.200 1.218 4.637
S -0.024 -0.898 2.226
H 0.824 -1.452 -0.745
H -1.292 1.041 1.899
C -0.558 -0.599 -3.735
C 2.328 -1.026 4.635
H 3.267 0.851 5.110
H 0.230 0.772 4.855
N -0.664 -1.097 -5.044
H -1.620 1.908 -1.725
H 1.389 -1.538 4.849
C -2.335 0.538 -5.599
H -2.947 0.150 0.254
H 2.513 -1.932 2.669
C -2.289 -0.522 0.802
H 0.090 -1.707 -5.314
C 2.298 0.364 5.262
C -1.124 0.998 -2.036
H 3.130 -1.622 5.072
C -1.217 0.575 -3.361
H -1.344 -0.840 -6.958
H 2.147 0.288 6.340
C -1.984 1.379 -4.379
C -1.043 0.226 1.219
H 1.833 0.130 1.389
C 0.270 -0.884 -1.478
O -0.718 -1.028 3.482
H -3.112 -0.187 -5.347
H -1.381 2.234 -4.691
C 0.176 -1.318 -2.791
C -1.135 -0.257 -6.069
C 1.391 1.328 3.127
H -2.698 1.163 -6.412
H 1.206 2.220 5.069
O 0.254 -2.081 1.455
Cl 0.159 0.936 -6.659
O -0.278 0.800 0.179
H -2.894 1.775 -3.928
H 0.674 -2.232 -3.090
H 2.322 1.867 2.927
H 3.527 -0.521 2.925
C -0.392 0.279 -1.105